## Bonds broken and formed (computed, isolated molecules, 298.15 K, bond dissociation enthalpies in kJ/mol, ±2 kJ/mol)

CBC1CC1 + CCl -> CC1CC1 + CBCl: ΔH -103 kJ/mol
  broken: C-B in CBC1CC1 483, C-Cl in CCl 350
  formed: C-C in CC1CC1 412, B-Cl in CBCl 524

C=COC(=O)CC(N)=O + S -> NC(=O)CS + C=COC=O: ΔH 45 kJ/mol
  broken: C-C in C=COC(=O)CC(N)=O 378, S-H in S 380
  formed: C-S in NC(=O)CS 299, C-H in C=COC=O 414